Calculated electron affinities of radicals (gas phase, 298.15 K, from a machine-learned potential, ±0.5 kcal/mol):

radical: anion, electron affinity (kcal/mol)
c1cc2c(cn1)[N]CC2: c1cc2c(cn1)[N-]CC2, 36.8
COC=CC1CC1[CH]C(=O)O: COC=CC1CC1[CH-]C(=O)O, 38.7
CC[CH]C(=O)OC(C)CC=O: CC[CH-]C(=O)OC(C)CC=O, 44.2
COCC1COC(=O)[C]1c1ccc(OC)cc1: COCC1COC(=O)[C-]1c1ccc(OC)cc1, 45.9
CCCC(=O)OC(C)[CH]C=O: CCCC(=O)OC(C)[CH-]C=O, 53.3
[O]Cc1nc(C=O)co1: O=Cc1coc(C[O-])n1, 59.7
[CH2]C(=O)Nc1cc(C=O)no1: [CH2-]C(=O)Nc1cc(C=O)no1, 60.9
[CH2]C(=O)c1cnc(Br)nc1: [CH2-]C(=O)c1cnc(Br)nc1, 62.6
[O]Cc1cc2cccc(C(F)(F)F)c2[nH]1: [O-]Cc1cc2cccc(C(F)(F)F)c2[nH]1, 63.7
CC(C)CN=C[S]: CC(C)CN=C[S-], 66.9
OCC1=Cc2cccc(C(F)(F)F)c2[N]1: OCc1cc2cccc(C(F)(F)F)c2[n-]1, 73.5
CC(=O)[N]c1cc(C=O)no1: CC(=O)[N-]c1cc(C=O)no1, 79.8
COC=CC1CC1CC([O])=O: COC=CC1CC1CC(=O)[O-], 80.2